# Computed geometry and vibrations (isolated molecules, Å, at the energy minimum)

## CC[C@@H]1C[C@@H](C=O)CO1, C7H12O2

Harmonic vibrations (cm^-1): 31, 74, 118, 138, 197, 230, 286, 355, 406, 452, 584, 688, 737, 775, 836, 850, 926, 935, 957, 976, 994, 1054, 1061, 1115, 1124, 1140, 1161, 1222, 1236, 1254, 1302, 1308, 1339, 1353, 1377, 1390, 1413, 1417, 1420, 1481, 1487, 1505, 1516, 1527, 1783, 2916, 3006, 3022, 3042, 3046, 3057, 3068, 3069, 3090, 3115, 3130, 3137
Zero-point energy: 479.9 kJ/mol
Entropy at 298.15 K (vibrations below 60 cm^-1 counted as 60): 398.6 J/(mol K)
Rotational constants (GHz): 3.320, 1.013, 0.949

21
CC[C@@H]1C[C@@H](C=O)CO1 C7H12O2
C -0.254 -1.407 1.016
C -0.349 -1.818 -0.450
H -0.170 -0.463 -2.144
H -0.760 2.255 -0.869
C 0.335 2.740 0.928
H 1.222 0.720 -0.664
H 0.254 -2.133 1.650
H 1.189 -3.402 -0.280
C -0.488 1.784 0.080
H -1.253 -1.223 1.423
H 1.247 3.031 0.406
C -0.542 -0.467 -1.123
H -0.223 3.646 1.159
O 1.657 -2.119 -1.750
H -1.170 -2.519 -0.616
O 0.521 -0.224 0.996
H -1.598 -0.199 -1.127
C 0.932 -2.499 -0.865
H 0.622 2.266 1.865
C 0.249 0.495 -0.224
H -1.422 1.532 0.589

## COC/C=C/C=C/SC, C7H12OS

Harmonic vibrations (cm^-1): 26, 46, 83, 90, 113, 160, 165, 212, 252, 286, 300, 365, 424, 505, 545, 740, 781, 847, 858, 945, 948, 977, 987, 1001, 1008, 1095, 1152, 1174, 1186, 1208, 1235, 1296, 1308, 1322, 1344, 1360, 1397, 1476, 1478, 1492, 1494, 1499, 1518, 1627, 1697, 2991, 2998, 3050, 3063, 3087, 3132, 3141, 3143, 3146, 3151, 3154, 3158
Zero-point energy: 462.0 kJ/mol
Entropy at 298.15 K (vibrations below 60 cm^-1 counted as 60): 451.5 J/(mol K)
Rotational constants (GHz): 4.714, 0.365, 0.354

21
COC/C=C/C=C/SC C7H12OS
C -0.561 -1.108 0.436
H 2.764 -0.536 -2.496
C 2.334 0.157 -1.773
H 2.077 -1.310 -0.144
H 2.477 1.598 0.464
C -4.257 -0.692 1.873
C 0.228 -0.391 -0.545
H -2.399 -0.174 -0.017
C -1.879 -0.906 0.593
C 1.539 -0.584 -0.746
O 3.440 0.849 -1.221
C 3.041 1.932 -0.409
H -3.941 0.236 2.341
H 1.682 0.855 -2.311
H 2.422 2.637 -0.974
H -0.292 0.345 -1.150
H -4.714 -0.491 0.907
H -0.051 -1.837 1.056
S -2.871 -1.828 1.689
H -4.985 -1.186 2.511
H 3.947 2.434 -0.083

## COC/C=C/C=C\SC, C7H12OS

Harmonic vibrations (cm^-1): 28, 30, 83, 91, 135, 158, 169, 222, 229, 262, 382, 422, 442, 527, 627, 722, 740, 778, 847, 941, 948, 978, 986, 1000, 1006, 1085, 1125, 1160, 1185, 1211, 1235, 1284, 1318, 1333, 1357, 1385, 1402, 1477, 1478, 1492, 1495, 1499, 1519, 1616, 1697, 2994, 2999, 3050, 3063, 3087, 3140, 3142, 3142, 3147, 3153, 3158, 3177
Zero-point energy: 462.7 kJ/mol
Entropy at 298.15 K (vibrations below 60 cm^-1 counted as 60): 447.4 J/(mol K)
Rotational constants (GHz): 3.705, 0.441, 0.419

21
COC/C=C/C=C\SC C7H12OS
S -2.479 -0.122 1.301
C 0.310 0.489 -0.101
H -4.467 0.021 2.560
C -2.153 0.756 -0.174
H 0.253 0.038 0.886
H -0.864 1.446 -1.655
H -4.795 0.360 0.854
H 1.576 1.053 -1.682
H -4.053 1.608 1.890
C -0.930 0.935 -0.702
H 3.451 -2.688 -1.472
C 2.794 0.182 -0.065
O 3.487 -0.769 -0.854
H 2.606 -0.220 0.937
H 1.839 -1.955 -1.313
H 2.745 -2.428 0.139
C 2.837 -2.022 -0.873
C -4.110 0.544 1.678
H -3.029 1.126 -0.692
H 3.477 1.027 0.027
C 1.507 0.619 -0.689

## C#C[C@@]1(C(F)(F)F)CCN[C@@](OCC2CCCCC2)(C(F)(F)F)C1, C16H21F6NO

Harmonic vibrations (cm^-1): 7, 28, 38, 58, 67, 74, 84, 115, 122, 137, 149, 164, 203, 215, 234, 254, 276, 279, 298, 308, 324, 334, 346, 379, 401, 410, 442, 442, 449, 451, 479, 506, 544, 550, 554, 577, 584, 604, 618, 648, 660, 673, 717, 745, 762, 798, 806, 813, 854, 863, 873, 909, 924, 935, 959, 972, 988, 994, 1017, 1033, 1054, 1074, 1080, 1099, 1121, 1125, 1135, 1144, 1159, 1167, 1185, 1208, 1213, 1218, 1223, 1227, 1254, 1258, 1262, 1288, 1292, 1296, 1315, 1316, 1325, 1330, 1351, 1361, 1373, 1385, 1385, 1387, 1390, 1408, 1411, 1418, 1426, 1482, 1484, 1490, 1492, 1493, 1494, 1498, 1511, 1512, 1527, 2182, 3000, 3003, 3011, 3016, 3019, 3022, 3024, 3029, 3059, 3065, 3074, 3075, 3080, 3088, 3090, 3091, 3099, 3127, 3143, 3462, 3540
Zero-point energy: 951.0 kJ/mol
Entropy at 298.15 K (vibrations below 60 cm^-1 counted as 60): 654.8 J/(mol K)
Rotational constants (GHz): 0.388, 0.140, 0.118

45
C#C[C@@]1(C(F)(F)F)CCN[C@@](OCC2CCCCC2)(C(F)(F)F)C1 C16H21F6NO
H 1.316 0.665 1.658
C -1.025 1.876 2.482
C 0.540 -1.042 -0.851
H -1.665 0.190 1.330
C -1.952 -0.463 3.997
O 0.622 -0.897 0.547
H 2.630 -1.068 -1.370
H -0.573 -1.540 2.719
C 2.081 -1.953 -4.714
H -3.148 1.732 2.769
H -1.114 2.577 1.648
N -0.684 -0.467 -1.341
H 0.236 1.615 -2.667
C 0.426 0.417 1.073
H -0.773 -1.170 -3.365
F 2.738 1.507 -4.501
C 0.297 0.686 -3.235
C -2.262 1.952 3.372
H -1.471 -0.983 -0.971
F 3.980 0.574 -3.007
C 2.765 1.072 -3.242
H 0.194 0.913 -4.294
C 1.666 0.034 -2.981
F 0.436 -2.962 -2.256
C 1.890 -1.069 -3.920
F -0.513 -3.100 -0.334
H -2.827 -0.774 3.418
F 2.619 2.145 -2.452
C -0.806 -0.246 -2.780
H -1.773 0.224 -2.953
C -0.806 0.461 1.954
C -0.715 -0.532 3.109
H 1.972 0.492 -0.920
H 0.322 1.141 0.264
C -2.177 0.952 4.520
C 0.537 -2.582 -0.979
H -3.084 0.995 5.125
H -0.145 2.180 3.061
H 2.247 -2.749 -5.397
H -2.385 2.965 3.758
H -1.345 1.229 5.175
C 1.779 -0.404 -1.505
H -1.859 -1.164 4.828
H 0.173 -0.292 3.706
F 1.638 -3.139 -0.480

## FC(F)[C@@H]1C[C@H]1OC(F)(F)F, C5H5F5O

Harmonic vibrations (cm^-1): 31, 57, 81, 123, 182, 242, 284, 372, 424, 459, 478, 531, 604, 638, 670, 690, 826, 859, 933, 975, 988, 1043, 1080, 1103, 1114, 1136, 1177, 1199, 1203, 1237, 1274, 1315, 1353, 1396, 1417, 1450, 1514, 3105, 3167, 3203, 3206, 3266
Zero-point energy: 277.6 kJ/mol
Entropy at 298.15 K (vibrations below 60 cm^-1 counted as 60): 419.1 J/(mol K)
Rotational constants (GHz): 2.385, 0.550, 0.538

16
FC(F)[C@@H]1C[C@H]1OC(F)(F)F C5H5F5O
H -1.223 1.595 1.260
H -1.084 -0.876 -0.582
H 1.087 0.843 0.793
C -1.080 0.534 1.135
F 0.108 1.790 -3.103
F -0.205 -0.330 -2.879
C 0.169 0.787 -2.250
C 0.819 -1.221 1.410
O -0.626 1.077 -1.206
F 1.446 0.616 -1.893
H -1.723 -0.110 1.713
C 0.330 0.077 0.863
F -0.186 -2.141 1.411
F 1.216 -1.067 2.699
H 1.653 -1.642 0.851
C -0.700 0.067 -0.222